Conformers (computed, gas phase, atoms numbered as in the SMILES, hydrogens last, machine-learned potential, ±0.004 eV)

Cc1ncc(NC(=O)c2nnc[nH]2)n1CN

{"conformer": "1", "shape": "C4-C5-N6-C7 114°; C5-N6-C7-O8 5°; N6-C7-C9-N10 0°; C5-N14-C15-N16 93°; N14-C15-N16-H26 64°; hydrogen bond N16-H···O8 2.15 Å", "energy_above_the_lowest_ev": 0.000}
{"conformer": "2", "shape": "C4-C5-N6-C7 112°; C5-N6-C7-O8 8°; N6-C7-C9-N10 0°; C5-N14-C15-N16 -76°; N14-C15-N16-H26 63°", "energy_above_the_lowest_ev": 0.085}
{"conformer": "3", "shape": "C4-C5-N6-C7 -12°; C5-N6-C7-O8 -3°; N6-C7-C9-N10 0°; C5-N14-C15-N16 58°; N14-C15-N16-H26 -167°; hydrogen bond N6-H···N16 2.16 Å", "energy_above_the_lowest_ev": 0.087}
{"conformer": "4", "shape": "C4-C5-N6-C7 2°; C5-N6-C7-O8 1°; N6-C7-C9-N10 -1°; C5-N14-C15-N16 76°; N14-C15-N16-H26 58°", "energy_above_the_lowest_ev": 0.158}

Cc1ncc(NN)c(O)c1[N+](=O)[O-]

{"conformer": "1", "shape": "C4-C5-N6-N7 23°; C5-N6-N7-H19 36°; C5-C8-O9-H21 174°; C8-C10-N11-O12 15°; hydrogen bond O9-H···O12 1.68 Å", "energy_above_the_lowest_ev": 0.000}
{"conformer": "2", "shape": "C4-C5-N6-N7 22°; C5-N6-N7-H19 95°; C5-C8-O9-H21 174°; C8-C10-N11-O12 -165°; hydrogen bond O9-H···O13 1.68 Å", "energy_above_the_lowest_ev": 0.006}
{"conformer": "3", "shape": "C4-C5-N6-N7 -125°; C5-N6-N7-H19 -83°; C5-C8-O9-H21 172°; C8-C10-N11-O12 20°; hydrogen bond O9-H···O12 1.69 Å", "energy_above_the_lowest_ev": 0.106}
{"conformer": "4", "shape": "C4-C5-N6-N7 -141°; C5-N6-N7-H19 -160°; C5-C8-O9-H21 -16°; C8-C10-N11-O12 95°", "energy_above_the_lowest_ev": 0.157}

Cc1ncc(Nc2ccc([N+](=O)[O-])c([N+](=O)[O-])c2C(=O)O)cc1Cl

{"conformer": "1", "shape": "C4-C5-N6-C7 137°; C5-N6-C7-C8 -11°; C9-C10-N11-O12 -153°; C10-C14-N15-O16 71°; C14-C18-C19-O20 -154°; hydrogen bond N6-H···O20 1.86 Å", "energy_above_the_lowest_ev": 0.000}
{"conformer": "2", "shape": "C4-C5-N6-C7 50°; C5-N6-C7-C8 10°; C9-C10-N11-O12 153°; C10-C14-N15-O16 -71°; C14-C18-C19-O20 154°; hydrogen bond N6-H···O20 1.85 Å", "energy_above_the_lowest_ev": 0.004}
{"conformer": "3", "shape": "C4-C5-N6-C7 -58°; C5-N6-C7-C8 -4°; C9-C10-N11-O12 156°; C10-C14-N15-O16 -74°; C14-C18-C19-O20 165°; hydrogen bond N6-H···O20 1.80 Å", "energy_above_the_lowest_ev": 0.032}
{"conformer": "4", "shape": "C4-C5-N6-C7 -137°; C5-N6-C7-C8 12°; C9-C10-N11-O12 153°; C10-C14-N15-O16 -68°; C14-C18-C19-O20 -36°", "energy_above_the_lowest_ev": 0.148}

Cc1ncc(O[C@@H]2CCC[C@@H]3OCO[C@@H]3CC2)o1

{"conformer": "1", "shape": "C4-C5-O6-C7 -5°; C5-O6-C7-C8 -74°", "energy_above_the_lowest_ev": 0.000}
{"conformer": "2", "shape": "C4-C5-O6-C7 1°; C5-O6-C7-C8 -155°", "energy_above_the_lowest_ev": 0.028}
{"conformer": "3", "shape": "C4-C5-O6-C7 -3°; C5-O6-C7-C8 -76°", "energy_above_the_lowest_ev": 0.072}
{"conformer": "4", "shape": "C4-C5-O6-C7 0°; C5-O6-C7-C8 -160°", "energy_above_the_lowest_ev": 0.121}
{"conformer": "5", "shape": "C4-C5-O6-C7 -5°; C5-O6-C7-C8 -78°", "energy_above_the_lowest_ev": 0.125}

Cc1ncc(Oc2nnn[nH]2)c(NNC=O)c1Br

{"conformer": "1", "shape": "C4-C5-O6-C7 50°; C5-O6-C7-N8 -101°; C5-C12-N13-N14 123°; C12-N13-N14-C15 -71°; N13-N14-C15-O16 -2°; hydrogen bond N11-H···O16 1.88 Å", "energy_above_the_lowest_ev": 0.000}
{"conformer": "2", "shape": "C4-C5-O6-C7 70°; C5-O6-C7-N8 -34°; C5-C12-N13-N14 32°; C12-N13-N14-C15 -102°; N13-N14-C15-O16 166°; hydrogen bond N11-H···O16 1.96 Å", "energy_above_the_lowest_ev": 0.075}
{"conformer": "3", "shape": "C4-C5-O6-C7 72°; C5-O6-C7-N8 -62°; C5-C12-N13-N14 -58°; C12-N13-N14-C15 119°; N13-N14-C15-O16 1°; hydrogen bond N11-H···O16 1.90 Å", "energy_above_the_lowest_ev": 0.126}

Cc1ncc([N+](=O)[O-])cc1/C=N\OCO

{"conformer": "1", "shape": "C4-C5-N6-O7 -1°; C9-C10-C11-N12 -29°; C11-N12-O13-C14 178°; N12-O13-C14-O15 -72°; O13-C14-O15-H24 72°", "energy_above_the_lowest_ev": 0.000}
{"conformer": "2", "shape": "C4-C5-N6-O7 178°; C9-C10-C11-N12 -27°; C11-N12-O13-C14 -174°; N12-O13-C14-O15 71°; O13-C14-O15-H24 -72°", "energy_above_the_lowest_ev": 0.000}
{"conformer": "3", "shape": "C4-C5-N6-O7 0°; C9-C10-C11-N12 123°; C11-N12-O13-C14 175°; N12-O13-C14-O15 -72°; O13-C14-O15-H24 74°", "energy_above_the_lowest_ev": 0.019}
{"conformer": "4", "shape": "C4-C5-N6-O7 -179°; C9-C10-C11-N12 32°; C11-N12-O13-C14 -178°; N12-O13-C14-O15 78°; O13-C14-O15-H24 69°", "energy_above_the_lowest_ev": 0.053}